Enthalpies of isomers, calculated (gas phase, 298.15 K):

C10H15NO5S (±0.7 kcal/mol)

{"isomer": "C[C@@](CCO)(Oc1ccncc1O)S(C)(=O)=O", "enthalpy_above_the_lowest_of_these_kcal_per_mol": 19.3}
{"isomer": "COc1c(S(=O)(=O)CCN)cc(O)c(O)c1C", "enthalpy_above_the_lowest_of_these_kcal_per_mol": 15.4}
{"isomer": "CC(C)c1ccc(O[C@@H](O)S(N)(=O)=O)c(O)c1", "enthalpy_above_the_lowest_of_these_kcal_per_mol": 4.2}
{"isomer": "CCc1ncc(S(=O)(=O)C[C@@H](C)CC(=O)O)o1", "enthalpy_above_the_lowest_of_these_kcal_per_mol": 0.0}

C14H20S2 (±0.3 kcal/mol)

{"isomer": "CS[C@@H]1CC[C@H](Cc2ccccc2)C[C@@H]1S", "enthalpy_above_the_lowest_of_these_kcal_per_mol": 1.5}
{"isomer": "CS[C@@H]1CC[C@@H](Cc2ccccc2)C[C@@H]1S", "enthalpy_above_the_lowest_of_these_kcal_per_mol": 1.3}
{"isomer": "CS[C@@H]1CC[C@H](Cc2ccccc2)C[C@H]1S", "enthalpy_above_the_lowest_of_these_kcal_per_mol": 1.1}
{"isomer": "CS[C@@H]1CC[C@@H](Cc2ccccc2)C[C@H]1S", "enthalpy_above_the_lowest_of_these_kcal_per_mol": 0.0}

C5H11NO (±0.17 kcal/mol)

{"isomer": "C[C@@H]1O[C@@H]1N(C)C", "enthalpy_above_the_lowest_of_these_kcal_per_mol": 0.9}
{"isomer": "C[C@@H]1O[C@H]1N(C)C", "enthalpy_above_the_lowest_of_these_kcal_per_mol": 0.0}

C7H13N (±0.18 kcal/mol)

{"isomer": "C=C(C)[C@@H]1N[C@H]1CC", "enthalpy_above_the_lowest_of_these_kcal_per_mol": 0.1}
{"isomer": "C=C(C)[C@@H]1N[C@@H]1CC", "enthalpy_above_the_lowest_of_these_kcal_per_mol": 0.0}

C6H14N2O3S (±0.2 kcal/mol)

{"isomer": "CN[C@]1(S(C)(=O)=O)C[C@H](NO)C1", "enthalpy_above_the_lowest_of_these_kcal_per_mol": 0.5}
{"isomer": "CN[C@]1(S(C)(=O)=O)C[C@@H](NO)C1", "enthalpy_above_the_lowest_of_these_kcal_per_mol": 0.0}

C6H7NOS (±0.4 kcal/mol)

{"isomer": "C=CO[C@@H](S)/C=C/C#N", "enthalpy_above_the_lowest_of_these_kcal_per_mol": 25.2}
{"isomer": "C=C[C@@H](S)O/C=C\\C#N", "enthalpy_above_the_lowest_of_these_kcal_per_mol": 24.6}
{"isomer": "OC/N=C/c1cccs1", "enthalpy_above_the_lowest_of_these_kcal_per_mol": 0.0}

C5H8N4O2 (±0.2 kcal/mol)

{"isomer": "N#C[C@@H]1N[C@@]2(O)NNC[C@@H]2O1", "enthalpy_above_the_lowest_of_these_kcal_per_mol": 23.0}
{"isomer": "N#C[C@@H]1N[C@]2(O)NNC[C@H]2O1", "enthalpy_above_the_lowest_of_these_kcal_per_mol": 21.9}
{"isomer": "N#C[C@@H]1N[C@@]2(O)NNC[C@H]2O1", "enthalpy_above_the_lowest_of_these_kcal_per_mol": 4.3}
{"isomer": "N#C[C@@H]1N[C@]2(O)NNC[C@@H]2O1", "enthalpy_above_the_lowest_of_these_kcal_per_mol": 0.0}

C9H10N2Si (±0.5 kcal/mol)

{"isomer": "[SiH3]c1cc(-c2ccccc2)[nH]n1", "enthalpy_above_the_lowest_of_these_kcal_per_mol": 5.2}
{"isomer": "[SiH3]c1ccc(-c2ccncc2)[nH]1", "enthalpy_above_the_lowest_of_these_kcal_per_mol": 0.0}